Electron affinities of radicals, computed (gas phase, 298.15 K, from a machine-learned potential, ±0.5 kcal/mol)

radical: anion, electron affinity (kcal/mol)
N#C[CH]C=CC(=O)CBr: N#C[CH-]C=CC(=O)CBr, 67.0
N#CCC=CC(=O)[CH]Br: N#CCC=CC(=O)[CH-]Br, 62.5
N#C[CH]C=CC(=O)CC#N: N#C[CH-]C=CC(=O)CC#N, 72.3
N#C[CH]C(=O)C=CCC#N: N#C[CH-]C(=O)C=CCC#N, 76.9